A distorted molecule: computed positions (Å), relaxed positions (Å), forces (kcal/mol/Å, ±0.2) and work on the way back, half of force times distance (kcal/mol); atoms in the order of the SMILES, hydrogens last

C=C[C@H](S/C=C/OC)C(=C)C

atom x y z x0 y0 z0 Fx Fy Fz work
C1 -1.029 -3.255 1.642 -0.934 -3.329 1.607 120.3 -172.0 44.6 11.3
C2 -0.046 -2.618 1.113 0.036 -2.564 1.109 138.8 67.7 -36.8 7.6
C3 -0.201 -1.161 0.592 -0.190 -1.169 0.612 1.2 -38.3 -23.4 -0.1
S4 0.283 -1.059 -1.335 0.213 -1.192 -1.187 14.8 -99.6 54.4 10.1
C5 -0.053 0.520 -1.568 -0.103 0.477 -1.616 -210.7 -172.9 -94.5 11.3
C6 -1.179 0.696 -2.232 -1.144 0.759 -2.415 -58.6 28.5 -118.3 10.7
O7 -1.584 1.848 -2.881 -1.490 1.963 -2.906 43.2 52.3 46.8 4.5
C8 -0.691 3.043 -2.426 -0.680 3.053 -2.499 -4.3 -52.4 -223.4 7.9
C9 0.701 -0.203 1.262 0.636 -0.135 1.330 -44.5 96.5 52.0 6.5
C10 0.009 0.982 1.821 0.056 0.978 1.786 144.4 -56.5 -10.1 3.7
C11 2.233 -0.483 1.420 2.104 -0.394 1.488 -125.5 4.3 134.8 12.9
H12 -1.923 -2.908 1.554 -1.952 -2.969 1.678 -130.2 38.3 -0.7 0.7
H13 -0.722 -4.453 2.031 -0.734 -4.331 1.957 -35.6 87.1 -21.9 6.3
H14 1.188 -2.914 1.116 1.047 -2.948 1.039 -89.3 5.5 1.3 6.2
H15 -1.285 -0.907 0.657 -1.247 -0.915 0.699 20.0 3.9 -4.5 0.3
H16 0.526 1.108 -1.289 0.578 1.234 -1.259 201.3 227.7 100.8 21.1
H17 -1.804 -0.009 -2.909 -1.815 -0.016 -2.755 28.8 -1.3 56.8 4.2
H18 -1.097 3.909 -2.955 -1.103 3.936 -2.964 2.1 -5.6 12.6 -0.1
H19 -0.701 3.021 -1.491 -0.696 3.160 -1.413 -5.9 9.8 184.2 7.9
H20 0.341 2.793 -2.815 0.349 2.914 -2.834 -25.0 10.3 9.0 0.4
H21 0.675 1.803 2.431 0.629 1.739 2.296 -49.9 -47.1 -39.9 5.3
H22 -0.976 1.049 1.487 -1.006 1.146 1.666 -36.4 15.8 4.4 1.7
H23 2.547 -0.760 0.537 2.555 -0.651 0.528 53.8 -32.1 -98.2 -1.1
H24 2.154 -1.331 2.204 2.283 -1.229 2.167 25.2 28.4 -29.4 3.6
H25 2.570 0.434 1.863 2.608 0.483 1.889 22.1 1.6 -0.4 0.5

Sum of the work: 143.2 kcal/mol. Energy above the relaxed shape: 141.8 kcal/mol